Conformers, computed (isolated molecules, atoms numbered as in the SMILES, hydrogens last, machine-learned potential, ±0.004 eV):

Cn1nccc1OCN

| conformer | shape | relative energy (eV) |
| --- | --- | --- |
| 1 | C5-C6-O7-C8 -7°; C6-O7-C8-N9 -73°; O7-C8-N9-H17 62° | 0.000 |
| 2 | C5-C6-O7-C8 -1°; C6-O7-C8-N9 -179°; O7-C8-N9-H17 61° | 0.018 |
| 3 | C5-C6-O7-C8 -9°; C6-O7-C8-N9 -71°; O7-C8-N9-H17 118° | 0.159 |
| 4 | C5-C6-O7-C8 -7°; C6-O7-C8-N9 -72°; O7-C8-N9-H17 119° | 0.162 |
| 5 | C5-C6-O7-C8 -2°; C6-O7-C8-N9 179°; O7-C8-N9-H17 116° | 0.170 |

18
Cn1nccc1OCN conformer 1, 0.000 eV
C 2.22 -1.14 0.47
N 0.78 -1.17 0.48
N 0.11 -2.35 0.61
C -1.17 -2.01 0.51
C -1.35 -0.63 0.31
C -0.06 -0.14 0.30
O 0.47 1.09 0.16
C -0.50 2.11 -0.18
N -1.00 2.06 -1.51
H 2.58 -1.90 1.16
H 2.55 -0.16 0.79
H 2.61 -1.35 -0.52
H -1.92 -2.78 0.60
H -2.27 -0.09 0.22
H 0.04 3.04 -0.03
H -1.32 2.05 0.52
H -1.50 1.20 -1.70
H -0.26 2.16 -2.19

18
Cn1nccc1OCN conformer 2, 0.018 eV
C -2.28 0.27 -0.94
N -0.87 0.39 -1.21
N -0.43 0.87 -2.40
C 0.89 0.91 -2.29
C 1.33 0.46 -1.03
C 0.16 0.14 -0.37
O -0.12 -0.33 0.86
C 1.06 -0.58 1.66
N 0.71 -1.09 2.93
H -2.70 1.22 -0.64
H -2.77 -0.08 -1.84
H -2.41 -0.45 -0.14
H 1.48 1.25 -3.12
H 2.34 0.38 -0.66
H 1.59 0.36 1.77
H 1.68 -1.30 1.13
H 0.22 -1.97 2.86
H 0.13 -0.44 3.45

18
Cn1nccc1OCN conformer 3, 0.159 eV
C 0.68 2.02 -1.51
N 1.01 0.75 -0.90
N 2.18 0.13 -1.19
C 2.18 -0.95 -0.41
C 1.03 -1.03 0.39
C 0.31 0.09 0.04
O -0.86 0.63 0.45
C -1.61 -0.21 1.34
N -2.16 -1.35 0.67
H -0.40 2.11 -1.56
H 1.08 2.84 -0.93
H 1.11 2.03 -2.51
H 3.01 -1.63 -0.46
H 0.76 -1.80 1.09
H -0.95 -0.51 2.16
H -2.38 0.45 1.72
H -1.84 -2.24 1.01
H -3.16 -1.33 0.58

18
Cn1nccc1OCN conformer 4, 0.162 eV
C 2.42 0.95 -0.02
N 1.10 0.95 0.55
N 0.86 1.57 1.73
C -0.42 1.32 1.98
C -1.02 0.54 0.97
C 0.01 0.33 0.07
O 0.10 -0.31 -1.11
C -1.07 -1.03 -1.49
N -1.26 -2.20 -0.70
H 2.35 1.00 -1.10
H 2.95 1.81 0.37
H 2.96 0.04 0.25
H -0.88 1.72 2.87
H -2.04 0.19 0.92
H -1.92 -0.35 -1.40
H -0.90 -1.26 -2.53
H -2.12 -2.22 -0.17
H -1.12 -3.06 -1.19

CC(=O)Nc1nc(Cc2cc(C(F)F)nnn2)cc2ccccc12

| conformer | shape | relative energy (eV) |
| --- | --- | --- |
| 1 | C1-C2-N4-C5 -8°; C2-N4-C5-N6 -16°; N6-C7-C8-C9 71°; C7-C8-C9-C10 -88°; C10-C11-C12-F13 -71° | 0.000 |
| 2 | C1-C2-N4-C5 9°; C2-N4-C5-N6 16°; N6-C7-C8-C9 -50°; C7-C8-C9-C10 -47°; C10-C11-C12-F13 58° | 0.022 |
| 3 | C1-C2-N4-C5 6°; C2-N4-C5-N6 17°; N6-C7-C8-C9 76°; C7-C8-C9-C10 -63°; C10-C11-C12-F13 -57° | 0.027 |
| 4 | C1-C2-N4-C5 0°; C2-N4-C5-N6 0°; N6-C7-C8-C9 141°; C7-C8-C9-C10 -87°; C10-C11-C12-F13 55° | 0.083 |

C=C/C=C(\O)CC=O

| conformer | shape | relative energy (eV) |
| --- | --- | --- |
| 1 | C1-C2-C3-C4 179°; C3-C4-O5-H13 151°; C3-C4-C6-C7 -134°; C4-C6-C7-O8 -27°; hydrogen bond O5-H···O8 1.92 Å | 0.000 |
| 2 | C1-C2-C3-C4 179°; C3-C4-O5-H13 -3°; C3-C4-C6-C7 110°; C4-C6-C7-O8 -136° | 0.070 |
| 3 | C1-C2-C3-C4 180°; C3-C4-O5-H13 0°; C3-C4-C6-C7 -114°; C4-C6-C7-O8 -143° | 0.077 |
| 4 | C1-C2-C3-C4 -41°; C3-C4-O5-H13 -5°; C3-C4-C6-C7 -118°; C4-C6-C7-O8 -144° | 0.111 |

16
C=C/C=C(\O)CC=O conformer 1, 0.000 eV
C -2.20 1.71 -1.73
C -1.63 0.64 -1.17
C -0.50 0.71 -0.26
C 0.05 -0.37 0.32
O -0.46 -1.61 0.12
C 1.20 -0.26 1.29
C 2.32 -1.24 1.04
O 2.17 -2.32 0.50
H -1.83 2.71 -1.51
H -3.03 1.62 -2.40
H -2.01 -0.35 -1.40
H -0.10 1.68 -0.02
H 0.27 -2.24 0.20
H 1.60 0.75 1.29
H 0.85 -0.47 2.31
H 3.31 -0.95 1.42

16
C=C/C=C(\O)CC=O conformer 2, 0.070 eV
C 0.07 2.29 2.14
C -0.44 1.25 1.48
C 0.09 0.73 0.24
C -0.39 -0.33 -0.44
O -1.43 -1.11 -0.03
C 0.19 -0.84 -1.72
C 0.89 -2.17 -1.53
O 1.96 -2.42 -2.01
H 0.94 2.81 1.76
H -0.37 2.65 3.06
H -1.32 0.77 1.91
H 0.94 1.24 -0.20
H -1.75 -0.81 0.82
H -0.63 -1.01 -2.42
H 0.89 -0.13 -2.15
H 0.36 -2.91 -0.90

16
C=C/C=C(\O)CC=O conformer 3, 0.077 eV
C -2.68 1.62 0.23
C -1.83 0.73 -0.28
C -0.61 0.30 0.38
C 0.27 -0.60 -0.09
O 0.16 -1.24 -1.29
C 1.53 -0.99 0.60
C 2.75 -0.55 -0.18
O 3.76 -1.20 -0.26
H -2.51 2.07 1.20
H -3.57 1.91 -0.30
H -2.06 0.31 -1.26
H -0.40 0.73 1.35
H -0.64 -0.96 -1.74
H 1.57 -0.51 1.58
H 1.58 -2.07 0.73
H 2.67 0.44 -0.67

16
C=C/C=C(\O)CC=O conformer 4, 0.111 eV
C -2.26 -0.91 1.14
C -2.14 -0.11 0.07
C -0.90 0.18 -0.64
C 0.29 0.43 -0.06
O 0.50 0.41 1.28
C 1.54 0.75 -0.79
C 2.61 -0.29 -0.55
O 3.79 -0.04 -0.46
H -1.42 -1.47 1.54
H -3.22 -1.05 1.62
H -3.03 0.36 -0.32
H -0.95 0.30 -1.72
H -0.35 0.28 1.73
H 1.94 1.72 -0.48
H 1.34 0.78 -1.86
H 2.25 -1.33 -0.49